Reaction energies, computed (isolated molecules, 298.15 K, ±3 kJ/mol):

| reaction | reaction enthalpy (kJ/mol) | Gibbs energy of reaction (kJ/mol) |
| --- | --- | --- |
| NCc1cccc(F)c1F + O[N+](=O)[O-] → NCc1ccc([N+](=O)[O-])c(F)c1F + O | -93.8 | -88.5 |
| NCc1cccc(F)c1F + ClCl → NC(Cl)c1cccc(F)c1F + Cl | -136.0 | -132.2 |
| NCc1cccc(F)c1F + ClCl → NCc1ccc(Cl)c(F)c1F + Cl | -109.2 | -107.3 |
| NCc1cccc(F)c1F + ClCl → NCc1cc(Cl)cc(F)c1F + Cl | -117.1 | -115.2 |
| NCc1cccc(S)c1C(F)(F)F + ClCl → NCc1c(Cl)ccc(S)c1C(F)(F)F + Cl | -118.6 | -115.4 |
| NCc1cccc(S)c1C(F)(F)F + ClCl → NCc1cc(Cl)cc(S)c1C(F)(F)F + Cl | -121.0 | -119.5 |
| NCc1cccc(S)c1C(F)(F)F + C → CN + Cc1cccc(S)c1C(F)(F)F | 18.2 | 7.6 |
| NCc1cccc(S)c1C(F)(F)F + O[N+](=O)[O-] → NCc1c([N+](=O)[O-])ccc(S)c1C(F)(F)F + O | -102.3 | -95.4 |
| NCc1cccc([N+](=O)[O-])c1C1CC1 + [H][H] → CC(C)c1c(CN)cccc1[N+](=O)[O-] | -142.7 | -108.2 |
| NCc1cccc([N+](=O)[O-])c1C1CC1 + [H][H] → CCCc1c(CN)cccc1[N+](=O)[O-] | -153.4 | -120.2 |
| NCc1cccc([N+](=O)[O-])c1C1CC1 + 3 [H][H] → NCc1cccc(N)c1C1CC1 + 2 O | -468.0 | -452.3 |
| NCc1cccc([N+](=O)[O-])c1C1CC1 + C → CN + Cc1cccc([N+](=O)[O-])c1C1CC1 | 15.4 | 6.2 |
| Nc1cccc(C2CC2)c1C(F)(F)F + [H][H] → CC(C)c1cccc(N)c1C(F)(F)F | -151.4 | -118.2 |
| Nc1cccc(C2CC2)c1C(F)(F)F + ClCl → Nc1cccc(C2(Cl)CC2)c1C(F)(F)F + Cl | -116.2 | -112.6 |
| Nc1cccc(C2CC2)c1C(F)(F)F + O[N+](=O)[O-] → Nc1cc([N+](=O)[O-])cc(C2CC2)c1C(F)(F)F + O | -124.9 | -119.0 |
| Nc1cccc(C2CC2)c1C(F)(F)F + [H][H] → CCCc1cccc(N)c1C(F)(F)F | -151.7 | -119.8 |
| Nc1cccc(Cc2ccccc2)c1Cl + O[N+](=O)[O-] → Nc1cccc(Cc2ccc([N+](=O)[O-])cc2)c1Cl + O | -131.3 | -124.4 |
| Nc1cccc(Cc2ccccc2)c1Cl + C → Cc1cccc(N)c1Cl + Cc1ccccc1 | 10.1 | -4.3 |
| Nc1cccc(Cc2ccccc2)c1Cl + ClCl → Nc1ccc(Cl)c(Cc2ccccc2)c1Cl + Cl | -119.0 | -116.0 |
| Nc1cccc(Cc2ccccc2)c1Cl + ClCl → Nc1cccc(Cc2ccccc2Cl)c1Cl + Cl | -126.0 | -122.6 |
| Nc1cccc([N+](=O)[O-])c1Cl + O[N+](=O)[O-] → Nc1c([N+](=O)[O-])ccc([N+](=O)[O-])c1Cl + O | -120.9 | -115.7 |
| Nc1cccc([N+](=O)[O-])c1Cl + ClCl → Nc1cc(Cl)cc([N+](=O)[O-])c1Cl + Cl | -116.2 | -114.3 |
| Nc1cccc([N+](=O)[O-])c1Cl + ClCl → Nc1c(Cl)ccc([N+](=O)[O-])c1Cl + Cl | -122.4 | -119.8 |
| Nc1cccc([N+](=O)[O-])c1Cl + 3 [H][H] → Nc1cccc(N)c1Cl + 2 O | -490.1 | -474.0 |
| O=C(O)c1c(Cl)cccc1[N+](=O)[O-] + CO → COC(=O)c1c(Cl)cccc1[N+](=O)[O-] + O | -26.1 | -21.4 |
| O=C(O)c1c(Cl)cccc1[N+](=O)[O-] + ClCl → O=C(O)c1c(Cl)cc(Cl)cc1[N+](=O)[O-] + Cl | -113.1 | -111.1 |
| O=C(O)c1c(Cl)cccc1[N+](=O)[O-] → O=[N+]([O-])c1cccc(Cl)c1 + O=C=O | -58.4 | -104.6 |
| O=C(O)c1c(Cl)cccc1[N+](=O)[O-] + 3 [H][H] → Nc1cccc(Cl)c1C(=O)O + 2 O | -491.2 | -477.3 |
| O=C(O)c1c(F)cccc1Br + Cl → O=C(O)c1c(F)cccc1Cl + Br | 4.3 | 4.2 |
| O=C(O)c1c(F)cccc1Br → Fc1cccc(Br)c1 + O=C=O | -51.9 | -96.0 |
| O=C(O)c1c(F)cccc1Br + CN → CNC(=O)c1c(F)cccc1Br + O | -38.5 | -36.8 |
| O=C(O)c1c(F)cccc1Br + ClCl → O=C(O)c1c(F)cc(Cl)cc1Br + Cl | -115.9 | -114.0 |